Geometry (calculated, isolated molecules, Å, at the energy minimum)

21
C6H13NO
O 1.64 0.40 -1.53
H 0.34 -2.58 -1.91
N -0.23 -0.48 -0.60
C 0.90 -0.55 -1.35
C 1.16 0.58 1.84
H -2.72 0.11 0.27
H 1.70 1.42 1.41
H 2.00 -2.37 -1.34
H -0.73 1.61 2.02
C -0.33 0.70 1.56
H 1.35 0.57 2.92
H -0.78 -1.31 -0.48
C 1.20 -1.92 -1.92
C -0.66 0.74 0.07
C -2.15 0.94 -0.16
H -2.49 1.86 0.32
H 1.57 -0.33 1.41
H 1.56 -1.79 -2.94
H -0.10 1.54 -0.40
H -2.38 1.00 -1.22
H -0.87 -0.14 2.02
SMILES: CC[C@H](C)NC(C)=O